## Calculated reaction enthalpies from bond strengths (gas phase, 298.15 K, bond dissociation enthalpies in kcal/mol, ±0.5 kcal/mol)

CCc1ccc(N)[nH]1 + BrBr → Nc1ccc(CCBr)[nH]1 + Br: ΔH -11.8 kcal/mol
  broken: C-H in CCc1ccc(N)[nH]1 101.1, Br-Br in BrBr 46.0
  formed: C-Br in Nc1ccc(CCBr)[nH]1 71.7, H-Br in Br 87.2

CC(=O)OC1CCN(N)CC1 + O → NO + CC(=O)OC1CCNCC1: ΔH 23.8 kcal/mol
  broken: N-N in CC(=O)OC1CCN(N)CC1 64.4, O-H in O 118.6
  formed: N-O in NO 63.6, N-H in CC(=O)OC1CCNCC1 95.6

NCCC(=O)NCC(=O)O + CCl → C + NCC(Cl)C(=O)NCC(=O)O: ΔH -3.4 kcal/mol
  broken: H-C in NCCC(=O)NCC(=O)O 97.0, C-Cl in CCl 83.6
  formed: H-C in C 104.7, C-Cl in NCC(Cl)C(=O)NCC(=O)O 79.3